**Calculated bonds broken and formed (isolated molecules, 298.15 K, bond dissociation enthalpies in kcal/mol, ±0.6 kcal/mol)**

COc1ccc(CC(O)(C#N)C(F)F)cc1 + bromine (BrBr) -> FC(F)Br + COc1ccc(CC(O)(Br)C#N)cc1: ΔH 0.3 kcal/mol
  broken: C-C in COc1ccc(CC(O)(C#N)C(F)F)cc1 80.3, Br-Br in bromine (BrBr) 46.0
  formed: C-Br in FC(F)Br 70.0, C-Br in COc1ccc(CC(O)(Br)C#N)cc1 56.0

COc1ccc(CC(O)(C#N)CN)cc1 + hydrogen ([H][H]) -> COc1ccc(CC(O)C#N)cc1 + methylamine (CN): ΔH -0.9 kcal/mol
  broken: C-C in COc1ccc(CC(O)(C#N)CN)cc1 75.1, H-H in hydrogen ([H][H]) 104.1
  formed: C-H in COc1ccc(CC(O)C#N)cc1 87.4, C-H in methylamine (CN) 92.7

CS(=O)(=O)CC(O)(C#N)c1ccc(Cl)cc1 + chloromethane (CCl) -> dimethyl sulfone (CS(C)(=O)=O) + N#CC(O)(CCl)c1ccc(Cl)cc1: ΔH -0.1 kcal/mol
  broken: S-C in CS(=O)(=O)CC(O)(C#N)c1ccc(Cl)cc1 74.4, C-Cl in chloromethane (CCl) 83.6
  formed: S-C in dimethyl sulfone (CS(C)(=O)=O) 72.3, C-Cl in N#CC(O)(CCl)c1ccc(Cl)cc1 85.8

CS(=O)C(C)(O)C#N + ammonia (N) -> N#CN + CC(O)S(C)=O: ΔH 6.8 kcal/mol
  broken: C-C in CS(=O)C(C)(O)C#N 108.5, N-H in ammonia (N) 107.2
  formed: C-N in N#CN 116.9, C-H in CC(O)S(C)=O 92.0